# Conformers, calculated (isolated molecules, atoms numbered as in the SMILES, hydrogens last, machine-learned potential, ±0.4 kJ/mol)

## C=CCCCc1ccc(C#N)cc1

conformer: shape | relative energy (kJ/mol)
1: C1-C2-C3-C4 124°; C2-C3-C4-C5 -63°; C3-C4-C5-C6 -63°; C4-C5-C6-C7 108° | 0.00
2: C1-C2-C3-C4 118°; C2-C3-C4-C5 -64°; C3-C4-C5-C6 -179°; C4-C5-C6-C7 90° | 2.19
3: C1-C2-C3-C4 118°; C2-C3-C4-C5 177°; C3-C4-C5-C6 63°; C4-C5-C6-C7 72° | 2.85
4: C1-C2-C3-C4 117°; C2-C3-C4-C5 180°; C3-C4-C5-C6 -64°; C4-C5-C6-C7 104° | 2.90
5: C1-C2-C3-C4 -118°; C2-C3-C4-C5 -179°; C3-C4-C5-C6 -180°; C4-C5-C6-C7 87° | 2.97

## CC#CCCCC(=O)O

1: C3-C4-C5-C6 60°; C4-C5-C6-C7 70°; C5-C6-C7-O8 8°; C6-C7-O9-H19 -179° | 0.00
2: C3-C4-C5-C6 61°; C4-C5-C6-C7 -180°; C5-C6-C7-O8 1°; C6-C7-O9-H19 -180° | 2.08
3: C3-C4-C5-C6 -61°; C4-C5-C6-C7 180°; C5-C6-C7-O8 -2°; C6-C7-O9-H19 180° | 2.10
4: C3-C4-C5-C6 177°; C4-C5-C6-C7 70°; C5-C6-C7-O8 9°; C6-C7-O9-H19 -179° | 3.89
5: C3-C4-C5-C6 180°; C4-C5-C6-C7 -180°; C5-C6-C7-O8 0°; C6-C7-O9-H19 -180° | 5.12

19
CC#CCCCC(=O)O conformer 1, 0.00 kJ/mol
C -1.155 -3.045 1.375
C -1.212 -1.742 0.717
C -1.272 -0.671 0.164
C -1.297 0.643 -0.481
C -0.335 1.634 0.181
C 1.112 1.175 0.137
C 1.695 1.206 -1.247
O 1.170 1.667 -2.228
O 2.926 0.655 -1.281
H -0.197 -3.184 1.872
H -1.940 -3.137 2.123
H -1.280 -3.848 0.651
H -2.310 1.044 -0.443
H -1.039 0.538 -1.535
H -0.626 1.769 1.223
H -0.427 2.598 -0.319
H 1.745 1.809 0.761
H 1.214 0.161 0.526
H 3.229 0.729 -2.195

19
CC#CCCCC(=O)O conformer 2, 2.08 kJ/mol
C -0.922 -0.368 3.490
C -1.171 -0.160 2.066
C -1.393 0.011 0.893
C -1.623 0.227 -0.537
C -0.368 0.704 -1.271
C 0.756 -0.310 -1.186
C 1.999 0.145 -1.893
O 2.149 1.198 -2.455
O 2.977 -0.785 -1.830
H 0.122 -0.620 3.667
H -1.155 0.530 4.059
H -1.536 -1.181 3.873
H -2.418 0.962 -0.665
H -1.980 -0.703 -0.986
H -0.035 1.651 -0.848
H -0.614 0.894 -2.315
H 0.462 -1.270 -1.615
H 1.019 -0.514 -0.147
H 3.732 -0.412 -2.300

19
CC#CCCCC(=O)O conformer 3, 2.10 kJ/mol
C 1.264 -3.370 0.447
C 0.435 -2.211 0.765
C -0.256 -1.261 1.040
C -1.087 -0.093 1.336
C -1.227 0.850 0.140
C 0.115 1.401 -0.305
C -0.000 2.324 -1.482
O -1.015 2.605 -2.065
O 1.201 2.828 -1.838
H 1.253 -3.571 -0.623
H 2.296 -3.203 0.750
H 0.899 -4.257 0.961
H -0.657 0.448 2.182
H -2.077 -0.428 1.649
H -1.695 0.323 -0.691
H -1.890 1.672 0.407
H 0.796 0.594 -0.578
H 0.608 1.950 0.501
H 1.036 3.402 -2.597

19
CC#CCCCC(=O)O conformer 4, 3.89 kJ/mol
C -0.836 1.232 3.926
C -0.324 0.905 2.598
C 0.109 0.633 1.506
C 0.593 0.308 0.165
C -0.552 0.073 -0.821
C -0.054 -0.187 -2.232
C 0.633 -1.516 -2.385
O 0.667 -2.395 -1.565
O 1.216 -1.634 -3.597
H -1.725 1.857 3.855
H -1.100 0.328 4.472
H -0.089 1.771 4.505
H 1.221 -0.582 0.211
H 1.220 1.127 -0.197
H -1.199 0.951 -0.829
H -1.151 -0.770 -0.480
H -0.879 -0.179 -2.947
H 0.637 0.590 -2.564
H 1.612 -2.514 -3.621

## CC#CCCCC(=O)OC

1: C3-C4-C5-C6 -61°; C4-C5-C6-C7 -70°; C5-C6-C7-O8 -11°; C6-C7-O9-C10 179° | 0.00
2: C3-C4-C5-C6 60°; C4-C5-C6-C7 68°; C5-C6-C7-O8 13°; C6-C7-O9-C10 -179° | 0.00
3: C3-C4-C5-C6 61°; C4-C5-C6-C7 180°; C5-C6-C7-O8 2°; C6-C7-O9-C10 180° | 2.38
4: C3-C4-C5-C6 177°; C4-C5-C6-C7 69°; C5-C6-C7-O8 11°; C6-C7-O9-C10 -179° | 3.69
5: C3-C4-C5-C6 -180°; C4-C5-C6-C7 -180°; C5-C6-C7-O8 0°; C6-C7-O9-C10 180° | 5.18

## CC#CCCCC=O

1: C3-C4-C5-C6 -61°; C4-C5-C6-C7 -72°; C5-C6-C7-O8 -4° | 0.00
2: C3-C4-C5-C6 -61°; C4-C5-C6-C7 180°; C5-C6-C7-O8 0° | 1.51
3: C3-C4-C5-C6 177°; C4-C5-C6-C7 71°; C5-C6-C7-O8 4° | 4.14
4: C3-C4-C5-C6 180°; C4-C5-C6-C7 -180°; C5-C6-C7-O8 0° | 4.77
5: C3-C4-C5-C6 -62°; C4-C5-C6-C7 175°; C5-C6-C7-O8 119° | 4.77

18
CC#CCCCC=O conformer 1, 0.00 kJ/mol
C 0.417 -3.082 -1.414
C 0.329 -2.020 -0.414
C 0.257 -1.156 0.425
C 0.131 -0.085 1.415
C -0.907 0.965 1.006
C -0.562 1.655 -0.302
C 0.594 2.609 -0.208
O 1.173 2.888 0.815
H 1.405 -3.539 -1.407
H 0.233 -2.690 -2.413
H -0.318 -3.860 -1.216
H 1.097 0.399 1.559
H -0.153 -0.517 2.375
H -0.978 1.710 1.798
H -1.880 0.485 0.909
H -1.409 2.233 -0.684
H -0.329 0.925 -1.083
H 0.899 3.078 -1.162

18
CC#CCCCC=O conformer 2, 1.51 kJ/mol
C 2.130 0.190 2.726
C 0.996 0.509 1.862
C 0.054 0.788 1.162
C -1.087 1.090 0.295
C -1.395 -0.038 -0.690
C -0.234 -0.316 -1.625
C -0.497 -1.420 -2.607
O -1.525 -2.051 -2.665
H 2.593 1.101 3.103
H 1.810 -0.405 3.579
H 2.886 -0.374 2.184
H -0.883 2.012 -0.255
H -1.964 1.283 0.914
H -2.278 0.226 -1.273
H -1.643 -0.947 -0.142
H 0.038 0.575 -2.201
H 0.666 -0.583 -1.062
H 0.331 -1.640 -3.305

18
CC#CCCCC=O conformer 3, 4.14 kJ/mol
C -2.059 2.253 2.499
C -1.524 1.383 1.455
C -1.088 0.664 0.590
C -0.527 -0.218 -0.432
C 0.880 -0.697 -0.068
C 1.439 -1.676 -1.087
C 1.794 -1.063 -2.414
O 1.733 0.116 -2.662
H -2.457 3.172 2.071
H -2.862 1.757 3.041
H -1.283 2.521 3.213
H -1.183 -1.083 -0.557
H -0.497 0.304 -1.389
H 0.850 -1.173 0.911
H 1.540 0.166 0.010
H 0.744 -2.499 -1.280
H 2.353 -2.152 -0.717
H 2.145 -1.776 -3.183

18
CC#CCCCC=O conformer 4, 4.77 kJ/mol
C -1.420 2.851 -2.391
C -0.590 1.876 -1.689
C 0.098 1.070 -1.113
C 0.893 0.079 -0.389
C 0.072 -0.671 0.660
C 0.915 -1.694 1.397
C 0.159 -2.470 2.437
O -1.011 -2.313 2.687
H -0.821 3.691 -2.737
H -2.198 3.236 -1.736
H -1.899 2.397 -3.257
H 1.738 0.577 0.093
H 1.317 -0.632 -1.101
H -0.771 -1.165 0.179
H -0.353 0.039 1.369
H 1.768 -1.224 1.899
H 1.353 -2.423 0.706
H 0.749 -3.225 2.987

## CC#CCCCCC(=O)O

1: C3-C4-C5-C6 -63°; C4-C5-C6-C7 180°; C5-C6-C7-C8 69°; C6-C7-C8-O9 12°; C7-C8-O10-H22 -179° | 0.00
2: C3-C4-C5-C6 -178°; C4-C5-C6-C7 -180°; C5-C6-C7-C8 71°; C6-C7-C8-O9 15°; C7-C8-O10-H22 -178° | 1.84
3: C3-C4-C5-C6 -64°; C4-C5-C6-C7 178°; C5-C6-C7-C8 177°; C6-C7-C8-O9 -2°; C7-C8-O10-H22 180° | 1.94
4: C3-C4-C5-C6 -180°; C4-C5-C6-C7 -180°; C5-C6-C7-C8 180°; C6-C7-C8-O9 0°; C7-C8-O10-H22 180° | 2.31
5: C3-C4-C5-C6 63°; C4-C5-C6-C7 179°; C5-C6-C7-C8 70°; C6-C7-C8-O9 16°; C7-C8-O10-H22 -178° | 2.44

## CC#CCCCCN

1: C3-C4-C5-C6 -63°; C4-C5-C6-C7 179°; C5-C6-C7-N8 64°; C6-C7-N8-H20 67° | 0.00
2: C3-C4-C5-C6 -64°; C4-C5-C6-C7 178°; C5-C6-C7-N8 177°; C6-C7-N8-H20 63° | 0.20
3: C3-C4-C5-C6 180°; C4-C5-C6-C7 -180°; C5-C6-C7-N8 180°; C6-C7-N8-H20 -59° | 0.72
4: C3-C4-C5-C6 180°; C4-C5-C6-C7 180°; C5-C6-C7-N8 179°; C6-C7-N8-H20 64° | 0.78
5: C3-C4-C5-C6 179°; C4-C5-C6-C7 -177°; C5-C6-C7-N8 -64°; C6-C7-N8-H20 70° | 0.96